Calculated acidities (gas phase, 298.15 K, machine-learned potential, ±1.7 kJ/mol):

CC(=N)CCO:

ion formed    atom  deprotonation enthalpy (kJ/mol)
CC(=N)CC[O-]  O     1549

CC(=N)CN:

ion formed    atom  deprotonation enthalpy (kJ/mol)
CC(=N)C[NH-]  N     1614